# Cube of single atoms of C, C19, calculated

Start (Å):
C 0.01 -0.02 -0.06
C 1.52 0.01 -0.09
C 3.11 -0.07 -0.02
C 3.19 1.38 0.04
C 3.25 2.91 0.04
C 2.05 3.27 -0.00
C 0.41 3.37 -0.04
C 0.06 2.18 0.03
C -0.08 0.11 2.48
C 2.30 0.00 3.31
C 3.32 0.47 3.28
C 3.25 2.07 3.30
C 2.90 3.22 3.29
C 1.38 3.44 3.32
C -0.08 3.20 3.23
C -0.06 1.63 3.22
C 3.26 0.09 1.56
C 3.35 3.16 1.57
C 0.02 3.20 1.58

Relaxed: C19
Energy released: 751 kcal/mol, ±2%

Relaxed positions (Å):
C 0.24 0.83 -0.19
C 1.62 0.62 -0.22
C 2.68 0.07 0.47
C 2.77 1.43 -0.00
C 2.99 2.74 0.43
C 1.85 3.56 0.21
C 0.67 3.79 0.49
C -0.31 1.70 0.51
C 0.79 0.27 3.29
C 2.09 -0.15 2.97
C 3.29 0.63 2.84
C 3.56 1.96 2.80
C 2.71 3.16 2.86
C 1.41 3.44 2.97
C 0.27 2.68 2.60
C 0.25 1.38 3.17
C 2.85 -0.30 1.84
C 3.59 2.94 1.75
C -0.17 2.87 1.26

# Ladder of single atoms of F and Li, Li9F7

Start (Å):
F (0.03, 1.73, 0.01); F (0.10, 3.52, -0.07); Li (-0.01, 5.10, -0.00); F (-0.03, 6.94, 0.02); Li (0.01, 8.57, 0.02); Li (0.06, 10.34, -0.04); F (3.66, 0.06, 0.07); Li (3.55, 1.66, 0.08); F (3.56, 3.41, 0.06); Li (3.59, 5.19, -0.06); F (3.71, 6.81, 0.13); Li (3.47, 8.60, 0.09); Li (3.55, 10.26, -0.04); Li (1.72, 1.92, -0.03); F (1.77, 5.49, -0.08); Li (1.67, 8.78, -0.04)

Relaxed: Li9F7
Energy released: 495 kcal/mol, ±2%

Heated to 2200 K, 1.5 ps at each temperature: Li7F5 and Li2F2

# Table of single atoms of H and Li, H8Li14

Start (Å):
H -3.34 -2.15 0.08
Li -1.68 -2.08 0.07
H -0.13 -2.13 -0.05
H 1.42 -2.30 -0.13
Li 2.85 -2.25 -0.02
H 3.16 -0.99 -0.01
H 3.27 0.57 0.01
Li 3.13 1.99 0.04
H 1.64 2.09 -0.04
Li 0.15 2.05 -0.06
Li -1.39 2.07 -0.03
H -2.85 2.15 0.01
Li -3.17 0.85 0.02
Li -3.23 -0.67 -0.03
H -3.09 -2.06 -1.69
Li -3.26 -2.13 -3.22
Li -3.25 2.21 -1.68
Li -3.28 2.30 -3.29
Li 3.19 -2.14 -1.65
Li 3.25 -2.06 -3.31
Li 3.23 2.10 -1.60
Li 3.14 2.20 -3.19

Relaxed: H6Li14 and H2
Energy released: 628 kcal/mol, ±2%

Relaxed positions (Å):
H (-2.69, -1.17, -1.29); Li (-0.74, -0.99, -1.26); H (-0.27, -0.67, 3.32); H (0.47, -0.73, 3.39); Li (0.50, -0.20, 1.37); H (2.19, -0.50, 1.64); H (4.07, -0.59, -0.24); Li (3.30, 0.67, 0.85); H (2.68, 1.64, -0.53); Li (1.02, 1.30, -1.11); Li (-1.87, 2.05, -0.79); H (-3.45, 1.23, -0.39); Li (-2.64, -0.21, 0.26); Li (-2.43, -1.67, -3.05); H (-0.68, -1.20, -3.07); Li (-1.02, 0.57, -3.61); Li (-3.71, 0.33, -1.92); Li (-3.95, 0.21, -4.92); Li (2.57, -1.52, 0.12); Li (1.17, -1.10, -3.07); Li (3.49, 0.37, -1.61); Li (1.76, 1.79, -3.85)

Heated to 2200 K, 1.5 ps at each temperature: H4Li8, HLi4, H2, Li2 and H

# Tree of single atoms of S, S12

Start (Å):
S (0.07, -0.01, -0.04); S (-0.08, 1.88, -0.11); S (-0.00, 3.80, 0.09); S (0.02, 5.49, -0.04); S (0.04, 7.15, -0.01); S (0.09, 9.16, -0.02); S (-3.83, 3.90, -0.08); S (-1.97, 3.17, 0.07); S (2.01, 3.34, 0.09); S (3.81, 3.80, 0.11); S (-2.50, 7.12, 0.04); S (2.46, 7.06, -0.09)

Relaxed: S4, S3, 2 S2 and S
Energy released: 330 kcal/mol, ±2%

Relaxed positions (Å):
S (-0.56, -0.29, 0.69); S (0.54, -0.14, -0.84); S (-0.51, 3.33, 0.14); S (-0.58, 5.22, 0.03); S (0.85, 8.43, -0.17); S (0.34, 10.26, 0.06); S (-3.50, 4.29, -0.49); S (-2.51, 2.69, -0.22); S (3.23, 2.36, -0.12); S (3.12, 4.25, -0.04); S (-2.84, 7.57, 0.46); S (2.56, 7.91, 0.54)

Heated to 2200 K, 1.5 ps at each temperature: 2 S3 and 3 S2